**Computed heats of reaction (isolated molecules, 298.15 K, from a machine-learned potential, ±4 kJ/mol)**

reaction: type; reaction enthalpy (kJ/mol); ΔG (kJ/mol)
COC(=O)c1oc(C(C)(C)C)cc1N(C)C + methane (C) → ethane (CC) + COC(=O)c1oc(C(C)C)cc1N(C)C: exchange of groups with methane; 21.9; 16.2
COC(=O)c1oc(C(C)(C)C)cc1N(C)C + chlorine (ClCl) → CN(C)c1cc(C(C)(C)C)oc1C(=O)OCCl + hydrogen chloride (Cl): chlorination of a saturated carbon; -117.7; -116.7